Geometry, computed (gas phase, Å, at the energy minimum)

**CC(C)(C)[C@@H](CC[C@H]1CC[C@@H]2CN[C@H]2C1)c1nn[nH]n1, C15H27N5**

Rotational constants (GHz): 0.562, 0.189, 0.161

47
C15H27N5
C -3.658 -0.359 1.969
C -3.058 0.028 0.619
C -3.057 1.551 0.482
C -3.924 -0.551 -0.500
C -1.600 -0.487 0.456
C -0.664 -0.113 1.610
C 0.797 -0.495 1.365
C 1.425 0.042 0.079
C 1.316 1.580 0.008
C 2.014 2.241 -1.199
C 3.415 1.690 -1.182
C 4.534 1.628 -2.237
N 4.844 0.264 -1.698
C 3.422 0.177 -1.283
C 2.873 -0.481 -0.048
C -1.532 -1.959 0.213
N -1.259 -2.500 -1.002
N -1.262 -3.799 -0.844
N -1.528 -3.997 0.430
N -1.702 -2.895 1.142
H -3.607 -1.435 2.134
H -3.145 0.137 2.793
H -4.706 -0.058 2.001
H -2.637 1.855 -0.479
H -2.484 2.033 1.274
H -4.078 1.930 0.538
H -4.048 -1.629 -0.395
H -4.916 -0.097 -0.474
H -3.485 -0.357 -1.479
H -1.226 -0.035 -0.466
H -0.737 0.958 1.799
H -1.002 -0.617 2.517
H 1.391 -0.143 2.213
H 0.887 -1.585 1.363
H 0.875 -0.370 -0.775
H 1.753 1.995 0.923
H 0.261 1.862 0.016
H 1.506 1.970 -2.128
H 1.970 3.327 -1.100
H 3.893 1.952 -0.233
H 4.133 1.602 -3.256
H 5.353 2.341 -2.173
H 5.115 -0.411 -2.403
H 2.794 -0.111 -2.141
H 2.860 -1.572 -0.102
H 3.466 -0.191 0.824
H -1.580 -4.919 0.828

**CC[C@@H]1c2c(oc(P(C)C)c2Cl)[C@@H](C(=O)Cl)[C@@H]1C(=O)OC, C14H17Cl2O4P**

Rotational constants (GHz): 0.327, 0.175, 0.125

38
C14H17Cl2O4P
C 0.645 -1.797 -2.788
C 1.355 -0.751 -1.943
C 1.163 -0.964 -0.438
C -0.271 -0.826 -0.013
C -0.499 0.376 0.553
O -1.790 0.585 0.864
C -2.459 -0.573 0.492
P -4.234 -0.721 0.791
C -4.768 0.912 0.136
C -4.260 -0.337 2.589
C -1.555 -1.452 -0.049
Cl -1.918 -3.031 -0.595
C 0.708 1.244 0.683
C 0.866 1.903 2.035
O 1.689 1.663 2.852
Cl -0.364 3.153 2.312
C 1.804 0.184 0.422
C 3.041 0.781 -0.195
O 3.122 1.886 -0.668
O 4.053 -0.095 -0.166
C 5.266 0.376 -0.770
H 0.961 -2.803 -2.511
H -0.435 -1.744 -2.661
H 0.866 -1.653 -3.844
H 2.425 -0.774 -2.160
H 0.998 0.248 -2.208
H 1.600 -1.921 -0.154
H -5.818 1.056 0.390
H -4.677 0.916 -0.949
H -4.182 1.731 0.551
H -3.697 0.566 2.823
H -3.847 -1.176 3.144
H -5.297 -0.203 2.897
H 0.728 2.042 -0.063
H 2.090 -0.243 1.382
H 5.971 -0.442 -0.681
H 5.627 1.256 -0.246
H 5.092 0.626 -1.813